## Conformers (calculated, gas phase, atoms numbered as in the SMILES, hydrogens last, ±0.004 eV)

### COc1ccc(CC(=C=O)c2ccccc2)cc1

{"conformer": "1", "shape": "C1-O2-C3-C4 -1°; C5-C6-C7-C8 33°; C6-C7-C8-C9 -113°; C7-C8-C11-C12 178°", "relative_energy_ev": 0.000}
{"conformer": "2", "shape": "C1-O2-C3-C4 0°; C5-C6-C7-C8 -143°; C6-C7-C8-C9 -114°; C7-C8-C11-C12 0°", "relative_energy_ev": 0.005}

### COc1ccc(CC=C=O)cc1

{"conformer": "1", "shape": "C1-O2-C3-C4 -180°; C5-C6-C7-C8 55°; C6-C7-C8-C9 -119°", "relative_energy_ev": 0.000}
{"conformer": "2", "shape": "C1-O2-C3-C4 0°; C5-C6-C7-C8 -44°; C6-C7-C8-C9 118°", "relative_energy_ev": 0.004}

### CP(C)C(=C=O)CN

{"conformer": "1", "shape": "C1-P2-C4-C5 -44°; P2-C4-C7-N8 -64°; C4-C7-N8-H17 61°", "relative_energy_ev": 0.000}
{"conformer": "2", "shape": "C1-P2-C4-C5 -82°; P2-C4-C7-N8 -64°; C4-C7-N8-H17 -69°", "relative_energy_ev": 0.017}
{"conformer": "3", "shape": "C1-P2-C4-C5 -116°; P2-C4-C7-N8 -63°; C4-C7-N8-H17 -62°", "relative_energy_ev": 0.045}
{"conformer": "4", "shape": "C1-P2-C4-C5 -50°; P2-C4-C7-N8 -71°; C4-C7-N8-H17 61°", "relative_energy_ev": 0.061}

### CP(C)C(=C=O)C[Si](C)(C)C

{"conformer": "1", "shape": "C1-P2-C4-C5 -132°; P2-C4-C7-Si8 -123°; C4-C7-Si8-C9 177°", "relative_energy_ev": 0.000}
{"conformer": "2", "shape": "C1-P2-C4-C5 -61°; P2-C4-C7-Si8 94°; C4-C7-Si8-C9 63°", "relative_energy_ev": 0.007}
{"conformer": "3", "shape": "C1-P2-C4-C5 -85°; P2-C4-C7-Si8 -125°; C4-C7-Si8-C9 -62°", "relative_energy_ev": 0.028}

### CP(C)C(=C=O)Cc1ccc(C(F)(F)F)cc1

{"conformer": "1", "shape": "C1-P2-C4-C5 -79°; P2-C4-C7-C8 -62°; C4-C7-C8-C9 -76°; C10-C11-C12-F13 173°", "relative_energy_ev": 0.000}
{"conformer": "2", "shape": "C1-P2-C4-C5 -78°; P2-C4-C7-C8 -61°; C4-C7-C8-C9 -79°; C10-C11-C12-F13 -32°", "relative_energy_ev": 0.001}
{"conformer": "3", "shape": "C1-P2-C4-C5 -77°; P2-C4-C7-C8 -63°; C4-C7-C8-C9 -74°; C10-C11-C12-F13 104°", "relative_energy_ev": 0.003}
{"conformer": "4", "shape": "C1-P2-C4-C5 -122°; P2-C4-C7-C8 -68°; C4-C7-C8-C9 126°; C10-C11-C12-F13 54°", "relative_energy_ev": 0.036}
{"conformer": "5", "shape": "C1-P2-C4-C5 48°; P2-C4-C7-C8 174°; C4-C7-C8-C9 93°; C10-C11-C12-F13 29°", "relative_energy_ev": 0.054}

### CP(C)CC(=C=O)B(O)O

{"conformer": "1", "shape": "C1-P2-C4-C5 74°; P2-C4-C5-C6 -127°; C4-C5-B8-O9 167°; C5-B8-O9-H19 177°; C5-B8-O10-H20 -12°", "relative_energy_ev": 0.000}
{"conformer": "2", "shape": "C1-P2-C4-C5 -47°; P2-C4-C5-C6 -90°; C4-C5-B8-O9 -177°; C5-B8-O9-H19 -179°; C5-B8-O10-H20 0°", "relative_energy_ev": 0.102}
{"conformer": "3", "shape": "C1-P2-C4-C5 72°; P2-C4-C5-C6 -120°; C4-C5-B8-O9 163°; C5-B8-O9-H19 -7°; C5-B8-O10-H20 -11°", "relative_energy_ev": 0.142}